## Tautomeric equilibria (computed, isolated molecules, 298.15 K, ±0.6 kcal/mol)

tautomer A: tautomer B | ΔH (A to B) (kcal/mol) | ΔG (A to B) (kcal/mol) | B at equilibrium (%)
CCOC1Cc2nonc2C1=C(C)O: CCOC1Cc2nonc2C1C(C)=O | -3.1 | -4.0 | >99
CCOC1CC2=NONC2=C1C(C)=O: CCOC1Cc2nonc2C1C(C)=O | -18.5 | -18.1 | >99
C=C(O)C1=C2NON=C2CC1OCC: CCOC1Cc2nonc2C1C(C)=O | -31.9 | -32.0 | >99
C=C(O)C1c2nonc2CC1OCC: CCOC1Cc2nonc2C1C(C)=O | -12.0 | -12.6 | >99